Reaction energies, computed (gas phase, 298.15 K, ±0.03 eV)

reaction	type	ΔH (eV)	Gibbs energy of reaction (eV)
CN(C)c1nnno1 + ClCl (chlorine) → CN(CCl)c1nnno1 + Cl (hydrogen chloride)	chlorination of a saturated carbon	-1.278	-1.241
CN(C)c1nnon1 + ClCl (chlorine) → CN(CCl)c1nnon1 + Cl (hydrogen chloride)	chlorination of a saturated carbon	-1.339	-1.310
CN(C=O)C1CC1 + [H][H] (hydrogen) → CC(C)N(C)C=O	opening of the three-membered ring with hydrogen	-1.662	-1.306
CN(C=O)C1CC1 + O (water) → CNC1CC1 + O=CO (formic acid)	hydrolysis of the C(=O)-N bond	0.342	0.299
CN(C=O)C1CC1 + ClCl (chlorine) → CN(C=O)C1(Cl)CC1 + Cl (hydrogen chloride)	chlorination of a saturated carbon	-1.322	-1.294
CN(C=O)C1CC1 + ClCl (chlorine) → O=CN(CCl)C1CC1 + Cl (hydrogen chloride)	chlorination of a saturated carbon	-1.302	-1.269
CN(CF)c1ncon1 + ClCl (chlorine) → FCN(CCl)c1ncon1 + Cl (hydrogen chloride)	chlorination of a saturated carbon	-1.208	-1.203
CN(CF)c1ncon1 + ClCl (chlorine) → CN(CF)c1noc(Cl)n1 + Cl (hydrogen chloride)	chlorination of the aromatic ring	-1.107	-1.087
CN(CF)c1ncon1 + ClCl (chlorine) → CN(c1ncon1)C(F)Cl + Cl (hydrogen chloride)	chlorination of a saturated carbon	-1.267	-1.234
CN(CF)c1ncon1 + O[N+](=O)[O-] (nitric acid) → CN(CF)c1noc([N+](=O)[O-])n1 + O (water)	nitration of the aromatic ring with nitric acid	-0.682	-0.635